A distorted molecule, calculated positions (Å), relaxed positions (Å), forces (kcal/mol/Å, ±0.2) and work on the way back, half of force times distance (kcal/mol). Atoms in the order of the SMILES, hydrogens last

CC[C@@H](C)C(C)(C)C

26
positions, relaxed positions, forces, work
C 0.744 1.365 2.226 0.971 1.364 2.399 160.8 -1.6 190.0 34.7
C 0.562 1.276 0.885 0.678 1.177 0.914 48.4 -114.1 -121.5 6.7
C -0.128 -0.299 0.407 0.061 -0.183 0.575 188.8 86.2 198.0 39.5
C -1.121 -0.374 1.418 -1.263 -0.358 1.317 -212.5 -11.4 -139.5 22.0
C -0.071 -0.405 -0.931 -0.059 -0.443 -0.951 -69.4 -88.8 -202.5 3.3
C -0.946 0.538 -1.660 -1.022 0.533 -1.628 -136.2 30.0 49.9 5.9
C -0.737 -1.833 -1.329 -0.557 -1.871 -1.193 95.9 -3.7 157.4 19.4
C 1.208 -0.372 -1.758 1.315 -0.321 -1.615 74.0 92.0 275.7 26.0
H 0.135 1.587 3.047 0.061 1.418 2.992 -58.9 -16.0 9.9 3.3
H 1.345 2.291 2.455 1.528 2.283 2.570 2.9 -8.8 -15.8 -0.6
H 1.628 0.559 2.787 1.571 0.536 2.781 -61.3 39.6 -42.3 1.4
H 1.602 1.364 0.403 1.612 1.300 0.366 -38.2 -1.4 8.7 -0.3
H -0.002 2.064 0.636 0.010 1.974 0.577 -56.9 60.2 -43.8 -1.8
H 0.775 -0.911 0.845 0.752 -0.949 0.949 -29.3 13.3 -18.2 -0.9
H -1.809 -1.278 1.151 -1.738 -1.311 1.093 20.9 21.5 9.7 0.1
H -2.077 0.525 1.011 -1.965 0.438 1.060 62.3 -49.7 45.7 6.8
H -1.049 -0.517 2.408 -1.109 -0.323 2.393 30.5 12.2 75.6 -0.3
H -2.192 0.423 -1.165 -2.028 0.454 -1.218 78.2 7.4 -29.3 7.3
H -1.166 0.322 -2.666 -1.082 0.314 -2.695 6.8 -9.3 -30.8 0.8
H -0.818 1.612 -1.547 -0.688 1.565 -1.521 14.6 0.2 2.1 1.0
H -0.677 -2.157 -2.250 -0.521 -2.104 -2.257 15.3 -25.6 -114.3 0.9
H 0.300 -2.729 -0.618 0.069 -2.595 -0.669 -72.7 46.5 -42.4 12.6
H -1.710 -2.030 -0.958 -1.585 -2.007 -0.864 -16.1 -2.0 18.4 -0.2
H 1.176 -0.644 -2.640 1.258 -0.652 -2.653 -17.9 -47.0 -195.0 0.7
H 1.634 0.645 -1.475 1.681 0.703 -1.618 -13.1 -13.6 -39.4 2.1
H 2.050 -0.889 -1.242 2.051 -0.945 -1.105 -16.7 -16.0 -6.3 0.0

Sum of the work: 190.5 kcal/mol. Energy above the relaxed shape: 211.3 kcal/mol